**Geometry and vibrations (calculated, gas phase, Å, at the energy minimum)**

O=C(CC(F)(F)F)[C@H]1CC[C@H]2NCCCO[C@@H]2CC1, C13H20F3NO2

Vibrational wavenumbers, cm⁻¹: 25, 35, 45, 79, 90, 99, 133, 146, 193, 215, 230, 251, 275, 304, 330, 338, 353, 356, 399, 413, 456, 481, 505, 521, 525, 540, 552, 585, 618, 660, 711, 750, 763, 822, 832, 848, 867, 888, 911, 928, 933, 947, 959, 976, 1015, 1035, 1051, 1077, 1079, 1089, 1109, 1138, 1145, 1156, 1160, 1171, 1192, 1208, 1210, 1231, 1254, 1263, 1279, 1291, 1292, 1297, 1310, 1324, 1335, 1350, 1359, 1375, 1377, 1381, 1386, 1389, 1395, 1407, 1418, 1426, 1429, 1467, 1477, 1493, 1496, 1497, 1505, 1511, 1513, 1520, 1769, 2974, 2991, 3019, 3020, 3027, 3030, 3033, 3036, 3040, 3049, 3064, 3076, 3077, 3082, 3085, 3095, 3096, 3100, 3151, 3535
Zero-point energy: 868.0 kJ/mol
Entropy at 298.15 K (vibrations below 60 cm^-1 counted as 60): 559.6 J/(mol K)
Rotational constants (GHz): 0.775, 0.176, 0.166

39
O=C(CC(F)(F)F)[C@H]1CC[C@H]2NCCCO[C@@H]2CC1
H -0.821 -0.572 0.867
H 0.679 -1.562 -2.355
H 0.761 1.283 1.960
H 4.613 0.728 2.453
H -0.934 0.196 -2.060
C 3.135 -0.564 3.231
C -3.926 -0.459 -1.652
H -4.452 -1.153 -0.991
C -3.414 0.702 -0.802
H 1.664 0.675 -1.627
H -1.050 2.126 0.715
O -1.758 -1.620 -1.584
O 4.116 0.602 0.076
F 3.698 -0.470 4.439
C 1.710 -0.232 -1.020
N -2.597 0.279 0.333
H -2.456 -0.589 -3.221
C 0.930 1.334 0.883
H 1.484 2.257 0.690
C -0.418 1.425 0.171
C 1.799 0.127 0.461
H -2.974 -0.590 0.687
C -1.172 0.092 0.072
H 1.474 -0.741 1.042
H -4.271 1.259 -0.420
H -0.273 1.842 -0.829
H 0.576 -2.030 -0.672
C 3.538 0.598 2.361
H -2.837 1.405 -1.408
H -4.658 -0.096 -2.379
C 0.548 -1.169 -1.346
C -2.840 -1.210 -2.403
H 3.040 1.486 2.751
F 3.514 -1.733 2.701
F 1.810 -0.632 3.424
C -0.849 -0.573 -1.280
H 2.636 -0.730 -1.304
C 3.225 0.429 0.875
H -3.247 -2.121 -2.839

O=C(CC(F)(F)F)[C@H]1CC[C@@H]2NCCCO[C@H]2CC1, C13H20F3NO2

Vibrational wavenumbers, cm⁻¹: 28, 33, 43, 72, 92, 95, 128, 152, 169, 219, 247, 263, 272, 277, 295, 341, 363, 388, 401, 405, 428, 485, 497, 507, 522, 538, 570, 585, 616, 664, 697, 746, 748, 797, 828, 847, 874, 876, 890, 917, 952, 969, 976, 997, 1014, 1046, 1061, 1074, 1097, 1105, 1121, 1136, 1148, 1159, 1166, 1172, 1188, 1198, 1214, 1227, 1265, 1273, 1282, 1293, 1299, 1307, 1313, 1318, 1329, 1352, 1355, 1370, 1380, 1383, 1386, 1392, 1395, 1400, 1422, 1425, 1439, 1464, 1486, 1488, 1496, 1497, 1499, 1506, 1512, 1515, 1766, 2926, 2973, 2993, 3019, 3033, 3036, 3041, 3043, 3045, 3050, 3069, 3075, 3080, 3084, 3087, 3097, 3098, 3106, 3148, 3542
Zero-point energy: 867.8 kJ/mol
Entropy at 298.15 K (vibrations below 60 cm^-1 counted as 60): 561.8 J/(mol K)
Rotational constants (GHz): 0.708, 0.189, 0.170

39
O=C(CC(F)(F)F)[C@H]1CC[C@@H]2NCCCO[C@H]2CC1
C 0.949 0.195 -1.530
C 1.938 -2.076 -1.895
H -3.960 2.128 2.500
H 1.936 0.462 -1.910
C 3.988 -1.496 -0.430
H 1.340 -1.275 -0.040
H 0.258 0.306 -2.369
C 0.953 -1.273 -1.062
N -0.835 2.176 1.219
H -2.574 2.262 3.578
H -0.411 -2.782 -0.402
O -2.652 -0.000 1.118
H -0.597 -2.342 -2.079
F 5.324 -1.476 -0.456
C -0.427 -1.930 -1.085
F 3.591 -0.315 0.064
C -2.608 0.449 2.465
H -2.467 -1.629 -0.526
H -2.031 3.764 1.845
H 3.669 -0.909 -2.427
O 1.594 -2.928 -2.682
H -1.629 0.222 2.889
C -1.381 -0.122 0.492
C -2.889 1.938 2.584
H -2.767 2.762 0.600
F 3.620 -2.435 0.451
H -0.691 -0.598 1.202
H -1.853 -0.384 -1.582
H -3.359 -0.122 3.011
H 3.960 -2.632 -2.206
C -0.814 1.244 0.093
H 1.272 0.959 0.445
C 0.626 1.179 -0.409
C -2.155 2.735 1.509
H 0.891 2.185 -0.747
H -0.190 2.927 1.022
C -1.592 -1.012 -0.728
C 3.435 -1.771 -1.802
H -1.459 1.615 -0.721

O=C(CC(F)(F)F)[C@@H]1CC[C@H]2NCCCO[C@H]2CC1, C13H20F3NO2

Vibrational wavenumbers, cm⁻¹: 23, 29, 44, 86, 88, 113, 126, 161, 178, 234, 265, 292, 299, 319, 328, 344, 356, 360, 368, 389, 401, 490, 523, 528, 545, 571, 584, 590, 654, 696, 720, 749, 782, 820, 843, 859, 862, 867, 891, 906, 916, 924, 950, 980, 995, 1005, 1024, 1042, 1067, 1085, 1108, 1126, 1141, 1154, 1170, 1172, 1183, 1189, 1216, 1228, 1237, 1257, 1270, 1278, 1299, 1309, 1322, 1334, 1346, 1363, 1372, 1376, 1379, 1385, 1392, 1398, 1404, 1406, 1416, 1416, 1424, 1458, 1480, 1488, 1492, 1499, 1499, 1504, 1516, 1537, 1778, 2991, 2998, 3001, 3022, 3029, 3033, 3044, 3052, 3053, 3058, 3068, 3072, 3077, 3085, 3088, 3093, 3098, 3104, 3123, 3531
Zero-point energy: 868.6 kJ/mol
Entropy at 298.15 K (vibrations below 60 cm^-1 counted as 60): 554.2 J/(mol K)
Rotational constants (GHz): 1.027, 0.161, 0.151

39
O=C(CC(F)(F)F)[C@@H]1CC[C@H]2NCCCO[C@H]2CC1
C -3.720 -0.024 -0.643
C 0.990 -1.166 0.361
H -3.009 -2.329 -2.281
C 1.038 -0.287 1.614
C 3.572 0.015 1.233
F 4.812 1.992 0.856
O -2.562 0.041 0.183
C 0.805 -0.386 -0.944
H -1.048 -0.257 2.094
H 1.227 -0.952 2.467
H -0.614 0.364 -2.321
H -4.299 -0.864 -0.256
C -0.649 -0.146 -1.354
H -3.005 0.704 -2.532
H -0.118 1.055 2.794
H 1.903 -1.760 0.299
F 4.825 1.181 2.856
H -4.374 -0.369 -2.641
H -1.886 1.600 -0.969
F 5.897 0.184 1.278
C -2.484 -1.382 -2.417
C -0.258 0.466 1.888
H 3.688 -0.941 1.742
H -1.416 2.128 1.228
C 2.236 0.650 1.602
H 1.334 0.570 -0.889
C 4.772 0.864 1.561
C -3.425 -0.215 -2.122
O 2.158 1.821 1.887
C -0.727 1.411 0.780
H -2.185 -1.335 -3.467
H -4.313 0.887 -0.504
H 0.110 1.995 0.395
H 0.186 -1.894 0.481
N -1.279 -1.440 -1.591
H 1.256 -0.950 -1.760
H 3.593 -0.185 0.161
H -1.549 -1.816 -0.692
C -1.481 0.772 -0.378